Computed bond dissociation enthalpy by substituent (gas phase, 298.15 K, ±0.5 kcal/mol)

substituent: molecule, product, bond dissociation enthalpy (kcal/mol)
- ethynyl: C#CCC(C)CC(C)(C)C, C#CC[CH]C + [CH2]C(C)(C)C, 87.0
- acetamido: CC(=O)NCC(C)CC(C)(C)C, C[CH]CNC(C)=O + [CH2]C(C)(C)C, 87.4
- H: CC(C)CC(C)(C)C, C[CH]C + [CH2]C(C)(C)C, 85.1
- cyclopropyl: CC(CC1CC1)CC(C)(C)C, C[CH]CC1CC1 + [CH2]C(C)(C)C, 85.7
- nitro: CC(C[N+](=O)[O-])CC(C)(C)C, C[CH]C[N+](=O)[O-] + [CH2]C(C)(C)C, 86.7
- vinyl: C=CCC(C)CC(C)(C)C, C=CC[CH]C + [CH2]C(C)(C)C, 86.3
- isopropyl: CC(C)CC(C)CC(C)(C)C, C[CH]CC(C)C + [CH2]C(C)(C)C, 85.0
- methoxycarbonyl: COC(=O)CC(C)CC(C)(C)C, C[CH]CC(=O)OC + [CH2]C(C)(C)C, 86.4